Acidities, computed (isolated molecules, 298.15 K, ±2 kJ/mol)

CC(=O)Nc1nc(Cl)c[nH]1

ion formed	atom	deprotonation enthalpy (kJ/mol)
CC(=O)Nc1nc(Cl)c[n-]1	N	1402
CC(=O)[N-]c1nc(Cl)c[nH]1	N	1409
[CH2-]C(=O)Nc1nc(Cl)c[nH]1	C	1487

COCC=CC(=O)COC(C)=O

ion formed	atom	deprotonation enthalpy (kJ/mol)
[CH2-]C(=O)OCC(=O)C=CCOC	C	1509

CC(CCCO)ON=O

ion formed	atom	deprotonation enthalpy (kJ/mol)
CC(CCC[O-])ON=O	O	1534

CN(C)C1CC(O)CCC1=O

ion formed	atom	deprotonation enthalpy (kJ/mol)
CN(C)C1CC(O)C[CH-]C1=O	C	1513
CN(C)[C-]1CC(O)CCC1=O	C	1518
CN(C)C1CC([O-])CCC1=O	O	1532